Conformers, calculated (isolated molecules, atoms numbered as in the SMILES, hydrogens last, machine-learned potential, ±0.1 kcal/mol)

**CC(C)c1ccc(/C=N\O)cc1**

conformer,shape,ΔE (kcal/mol)
1,C1-C2-C4-C5 62°; C6-C7-C8-N9 -1°; C8-N9-O10-H23 -180°,0.00
2,C1-C2-C4-C5 95°; C6-C7-C8-N9 0°; C8-N9-O10-H23 180°,0.23

**CC(C)c1ccc(/C=N\c2ccccc2)c(O)c1C#CF**

conformer,shape,ΔE (kcal/mol)
1,C1-C2-C4-C5 -97°; C6-C7-C8-N9 36°; C8-N9-C10-C11 -123°; C7-C16-O17-H37 -179°,0.00
2,C1-C2-C4-C5 -27°; C6-C7-C8-N9 34°; C8-N9-C10-C11 -121°; C7-C16-O17-H37 -179°,0.01
3,C1-C2-C4-C5 -57°; C6-C7-C8-N9 36°; C8-N9-C10-C11 -123°; C7-C16-O17-H37 -179°,0.22
4,C1-C2-C4-C5 -117°; C6-C7-C8-N9 -36°; C8-N9-C10-C11 -62°; C7-C16-O17-H37 179°,1.11

**CC(C)c1ccc(CN[C@]2(N(C)C)OCCCS2)cc1F**

conformer,shape,ΔE (kcal/mol)
1,C1-C2-C4-C5 101°; C6-C7-C8-N9 76°; C7-C8-N9-C10 79°; C8-N9-C10-N11 63°; N9-C10-N11-C12 -179°,0.00
2,C1-C2-C4-C5 117°; C6-C7-C8-N9 63°; C7-C8-N9-C10 180°; C8-N9-C10-N11 67°; N9-C10-N11-C12 -178°,0.71
3,C1-C2-C4-C5 -117°; C6-C7-C8-N9 -68°; C7-C8-N9-C10 -97°; C8-N9-C10-N11 65°; N9-C10-N11-C12 -175°,1.23
4,C1-C2-C4-C5 69°; C6-C7-C8-N9 -63°; C7-C8-N9-C10 -99°; C8-N9-C10-N11 64°; N9-C10-N11-C12 58°,1.24
5,C1-C2-C4-C5 56°; C6-C7-C8-N9 107°; C7-C8-N9-C10 -62°; C8-N9-C10-N11 -177°; N9-C10-N11-C12 61°; N9 on C10 equatorial; N11 on C10 axial,2.37

**CC(C)c1ccc(CO)c2nsnc12**

conformer,shape,ΔE (kcal/mol)
1,C1-C2-C4-C5 -117°; C6-C7-C8-O9 -125°; C7-C8-O9-H26 -62°; hydrogen bond O9-H···N11 2.26 Å,0.00
2,C1-C2-C4-C5 56°; C6-C7-C8-O9 125°; C7-C8-O9-H26 62°; hydrogen bond O9-H···N11 2.26 Å,0.55
3,C1-C2-C4-C5 118°; C6-C7-C8-O9 10°; C7-C8-O9-H26 71°,1.29
4,C1-C2-C4-C5 -117°; C6-C7-C8-O9 0°; C7-C8-O9-H26 -179°,1.32